# Geometry and vibrations (calculated, isolated molecules, Å, at the energy minimum)

## COO[C@@H]1CCC[C@H](Br)C1, C7H13BrO2

Frequencies (harmonic, cm-1): 46, 78, 120, 127, 162, 219, 261, 269, 284, 340, 422, 459, 473, 483, 537, 722, 821, 850, 869, 894, 929, 955, 971, 1052, 1063, 1084, 1091, 1122, 1148, 1172, 1184, 1207, 1231, 1243, 1285, 1292, 1306, 1336, 1362, 1379, 1388, 1399, 1401, 1455, 1477, 1490, 1494, 1498, 1512, 1522, 3018, 3029, 3032, 3042, 3043, 3048, 3086, 3092, 3103, 3107, 3108, 3121, 3139
Zero-point energy: 123.6 kcal/mol
Entropy at 298.15 K (vibrations below 60 cm^-1 counted as 60): 436.3 J/(mol K)
Rotational constants (GHz): 1.334, 0.491, 0.373

23
COO[C@@H]1CCC[C@H](Br)C1 C7H13BrO2
C 0.634 3.471 0.426
O -0.068 2.482 1.148
O 0.806 1.317 1.145
C 0.002 0.221 0.737
C 0.839 -1.018 0.989
C 0.082 -2.265 0.542
C -0.338 -2.173 -0.925
C -1.157 -0.916 -1.144
Br -1.678 -0.777 -3.024
C -0.399 0.331 -0.730
H 1.606 3.663 0.879
H 0.013 4.361 0.495
H 0.761 3.181 -0.618
H -0.893 0.197 1.368
H 1.772 -0.929 0.428
H 1.094 -1.076 2.046
H -0.807 -2.395 1.166
H 0.701 -3.149 0.690
H -0.913 -3.051 -1.219
H 0.547 -2.131 -1.564
H -2.106 -0.982 -0.613
H 0.507 0.421 -1.334
H -1.006 1.220 -0.887

## CSC/C(O)=C/CO, C5H10O2S

Frequencies (harmonic, cm-1): 48, 77, 92, 148, 166, 230, 258, 272, 354, 399, 462, 613, 705, 718, 734, 766, 789, 853, 879, 973, 982, 1003, 1012, 1096, 1182, 1194, 1213, 1274, 1355, 1370, 1382, 1405, 1444, 1457, 1472, 1497, 1516, 1724, 3046, 3049, 3056, 3089, 3131, 3138, 3163, 3203, 3635, 3820
Zero-point energy: 93.6 kcal/mol
Entropy at 298.15 K (vibrations below 60 cm^-1 counted as 60): 409.9 J/(mol K)
Rotational constants (GHz): 3.602, 0.843, 0.773

18
CSC/C(O)=C/CO C5H10O2S
C 2.640 -1.422 -0.712
S 1.808 -1.479 0.886
C 1.193 0.224 1.002
C -0.079 0.460 0.264
O 0.081 0.408 -1.084
C -1.257 0.693 0.861
C -2.523 0.940 0.097
O -2.631 0.116 -1.074
H 3.105 -2.395 -0.852
H 1.932 -1.232 -1.511
H 3.414 -0.657 -0.708
H 1.971 0.892 0.633
H 1.044 0.419 2.061
H -0.805 0.371 -1.478
H -1.292 0.709 1.940
H -3.392 0.792 0.739
H -2.567 1.960 -0.286
H -2.640 -0.799 -0.779

## CSC/C(O)=C\CO, C5H10O2S

Frequencies (harmonic, cm-1): 36, 67, 104, 155, 169, 206, 252, 296, 299, 412, 475, 513, 539, 577, 723, 777, 826, 875, 890, 966, 986, 1013, 1041, 1134, 1174, 1212, 1252, 1276, 1282, 1344, 1360, 1410, 1437, 1460, 1477, 1490, 1527, 1744, 3040, 3044, 3061, 3093, 3132, 3140, 3153, 3173, 3693, 3834
Zero-point energy: 93.1 kcal/mol
Entropy at 298.15 K (vibrations below 60 cm^-1 counted as 60): 413.9 J/(mol K)
Rotational constants (GHz): 2.521, 0.969, 0.828

18
CSC/C(O)=C\CO C5H10O2S
C -0.940 -0.005 2.229
S -0.127 1.578 1.947
C 0.741 1.182 0.406
C -0.207 0.826 -0.701
O -1.256 1.682 -0.850
C -0.090 -0.205 -1.547
C 1.004 -1.217 -1.555
O 0.510 -2.532 -1.305
H -1.534 0.100 3.132
H -1.592 -0.257 1.396
H -0.200 -0.789 2.377
H 1.282 2.095 0.152
H 1.466 0.394 0.587
H -1.351 2.172 -0.021
H -0.864 -0.317 -2.296
H 1.465 -1.271 -2.540
H 1.793 -0.966 -0.843
H -0.100 -2.471 -0.567

## CCO/C=C/S, C4H8OS

Frequencies (harmonic, cm-1): 82, 156, 172, 200, 252, 297, 349, 360, 601, 778, 841, 876, 907, 956, 973, 1058, 1144, 1190, 1222, 1283, 1310, 1351, 1403, 1436, 1494, 1510, 1529, 1657, 2678, 3019, 3053, 3062, 3134, 3141, 3207, 3210
Zero-point energy: 71.3 kcal/mol
Entropy at 298.15 K (vibrations below 60 cm^-1 counted as 60): 357.9 J/(mol K)
Rotational constants (GHz): 14.363, 1.011, 0.961

14
CCO/C=C/S C4H8OS
C 0.256 0.215 -2.411
C 0.191 0.364 -0.913
O -0.404 -0.818 -0.388
C -0.553 -0.870 0.949
C -0.219 0.071 1.842
S -0.656 -0.164 3.534
H 0.856 -0.651 -2.683
H -0.743 0.087 -2.824
H 0.704 1.103 -2.854
H 1.187 0.486 -0.481
H -0.414 1.227 -0.624
H -1.010 -1.799 1.260
H 0.223 1.013 1.560
H 0.582 -0.264 4.032

## CCO/C=C\S, C4H8OS

Frequencies (harmonic, cm-1): 32, 85, 120, 217, 249, 274, 430, 464, 635, 694, 744, 824, 880, 903, 992, 1061, 1148, 1162, 1189, 1269, 1310, 1378, 1408, 1437, 1494, 1510, 1532, 1687, 2717, 3017, 3053, 3060, 3134, 3140, 3173, 3232
Zero-point energy: 71.0 kcal/mol
Entropy at 298.15 K (vibrations below 60 cm^-1 counted as 60): 367.5 J/(mol K)
Rotational constants (GHz): 7.503, 1.251, 1.088

14
CCO/C=C\S C4H8OS
C 1.335 1.561 0.874
C 0.054 1.188 0.176
O 0.018 -0.231 0.053
C -1.129 -0.714 -0.493
C -1.244 -1.989 -0.868
S 0.017 -3.198 -0.753
H 1.375 1.111 1.863
H 2.195 1.218 0.302
H 1.399 2.643 0.981
H -0.816 1.520 0.749
H 0.002 1.636 -0.819
H -1.954 -0.019 -0.588
H -2.180 -2.338 -1.272
H 0.929 -2.387 -0.206

## CP(C)C[C@@H](O)[C@@H](O)C1CCC1, C9H19O2P

Frequencies (harmonic, cm-1): 37, 55, 70, 88, 109, 134, 171, 190, 207, 219, 244, 270, 287, 292, 312, 354, 438, 455, 496, 568, 641, 678, 699, 736, 772, 783, 803, 814, 832, 868, 903, 916, 933, 944, 958, 967, 985, 1018, 1034, 1061, 1116, 1135, 1164, 1198, 1205, 1233, 1240, 1253, 1262, 1273, 1274, 1284, 1301, 1318, 1332, 1340, 1377, 1401, 1428, 1448, 1461, 1467, 1470, 1477, 1481, 1482, 1491, 1519, 2978, 2992, 3023, 3027, 3037, 3044, 3062, 3066, 3071, 3097, 3113, 3115, 3115, 3126, 3128, 3130, 3138, 3757, 3799
Zero-point energy: 171.0 kcal/mol
Entropy at 298.15 K (vibrations below 60 cm^-1 counted as 60): 505.9 J/(mol K)
Rotational constants (GHz): 1.315, 0.420, 0.371

31
CP(C)C[C@@H](O)[C@@H](O)C1CCC1 C9H19O2P
C -1.603 -3.279 -1.033
P 0.016 -2.915 -0.256
C -0.440 -3.066 1.514
C 0.021 -1.078 -0.426
C 1.335 -0.470 0.045
O 2.440 -1.029 -0.664
C 1.445 1.032 -0.198
O 1.401 1.306 -1.588
C 0.389 1.860 0.497
C 0.522 3.396 0.388
C -1.017 3.484 0.314
C -1.036 1.996 -0.097
H -1.545 -3.086 -2.103
H -2.400 -2.670 -0.604
H -1.846 -4.332 -0.893
H 0.372 -2.691 2.137
H -1.350 -2.508 1.743
H -0.593 -4.115 1.765
H -0.116 -0.835 -1.482
H -0.816 -0.651 0.130
H 1.462 -0.644 1.121
H 2.285 -1.974 -0.763
H 2.423 1.333 0.200
H 2.042 0.712 -1.991
H 0.338 1.562 1.547
H 1.030 3.919 1.196
H 0.978 3.662 -0.564
H -1.454 3.626 1.301
H -1.451 4.205 -0.375
H -1.006 1.879 -1.179
H -1.825 1.370 0.317